Conformers of COC(=O)/C=C/[C@@H](C=O)OC (computed, gas phase, atoms numbered as in the SMILES, hydrogens last, from a machine-learned potential, ±0.1 kcal/mol)

conformer: shape | relative energy (kcal/mol)
1: C1-O2-C3-O4 0°; O2-C3-C5-C6 -180°; C5-C6-C7-C8 -125°; C6-C7-C8-O9 123°; C6-C7-O10-C11 166° | 0.00
2: C1-O2-C3-O4 0°; O2-C3-C5-C6 179°; C5-C6-C7-C8 104°; C6-C7-C8-O9 -68°; C6-C7-O10-C11 69° | 0.05
3: C1-O2-C3-O4 0°; O2-C3-C5-C6 -178°; C5-C6-C7-C8 103°; C6-C7-C8-O9 -103°; C6-C7-O10-C11 171° | 0.62
4: C1-O2-C3-O4 0°; O2-C3-C5-C6 0°; C5-C6-C7-C8 120°; C6-C7-C8-O9 -31°; C6-C7-O10-C11 70° | 0.66
5: C1-O2-C3-O4 0°; O2-C3-C5-C6 0°; C5-C6-C7-C8 -125°; C6-C7-C8-O9 123°; C6-C7-O10-C11 165° | 0.89